Computed geometry (isolated molecules, Å, at the energy minimum)

C=C(C)C[P@H]C(=C)C, C7H13P:

21
C=C(C)C[P@H]C(=C)C
H -1.887 1.751 -0.599
H 0.274 -0.106 -2.629
C -0.173 -1.376 0.889
H 1.654 -1.440 -0.723
H 1.802 -1.353 1.652
H -0.596 2.874 0.101
H -2.152 -2.207 0.825
H 2.113 1.437 -1.650
C 1.573 1.469 -0.701
C -0.219 -0.091 -1.652
H 1.704 2.455 -0.260
P 0.272 -1.698 -0.847
C -1.647 -1.304 1.172
C -0.839 1.971 -0.442
H -1.832 -1.187 2.239
H 2.035 0.735 -0.041
H -2.098 -0.457 0.654
C 0.742 -1.300 1.860
C 0.119 1.165 -0.907
H 0.445 -1.193 2.897
H -1.292 -0.145 -1.840

Rotational constants (GHz): 2.109, 1.241, 1.154

CN(c1c(N(C#N)S(=O)(=O)C2CCOCC2)n[nH]c1CO)C1CC1, C14H21N5O4S:

45
CN(c1c(N(C#N)S(=O)(=O)C2CCOCC2)n[nH]c1CO)C1CC1
H 2.682 -0.599 2.060
C -0.754 0.899 -1.441
H -3.130 0.205 -2.306
H -3.319 3.724 1.075
O 3.462 -3.164 1.784
H 4.091 -2.111 3.380
N 0.483 0.520 0.754
H -0.788 3.673 1.216
C -0.332 0.644 -2.734
H 0.398 -2.506 2.770
S -0.276 -0.603 1.758
C -2.027 2.169 0.161
C 0.937 -1.866 2.062
C -3.143 0.617 -1.298
H 1.954 -0.809 3.659
N 1.351 0.008 -1.388
H -3.165 -0.209 -0.581
C -2.761 3.475 0.186
H -1.716 0.080 -4.253
C 2.194 -1.314 2.724
H -1.538 1.823 -3.997
C -1.258 3.446 0.272
H -2.107 1.552 1.052
H 2.706 -3.170 3.702
H 1.850 -4.443 1.893
H 2.642 -4.269 0.316
O 0.028 0.891 -5.029
H 1.730 -1.995 0.064
O -1.327 -1.150 0.966
N 0.903 0.106 -2.641
O -0.530 0.080 2.981
C 1.215 1.498 1.314
N -1.984 1.484 -1.101
H -0.707 3.751 -0.605
C -0.995 0.876 -4.043
H -3.193 3.800 -0.749
C 1.291 -2.658 0.811
H -0.382 0.951 -5.892
H -4.043 1.217 -1.183
H 0.402 -3.120 0.383
C 3.148 -2.474 2.978
H 1.506 -0.114 -3.414
C 0.342 0.470 -0.656
C 2.306 -3.726 1.196
N 1.853 2.340 1.794

Rotational constants (GHz): 0.344, 0.172, 0.141

OCC[C@H]1C[C@H](Cl)c2oncc2[C@@H]1F, C9H11ClFNO2:

25
OCC[C@H]1C[C@H](Cl)c2oncc2[C@@H]1F
H -1.998 1.181 -1.567
H -1.132 3.421 -1.618
C 0.651 -2.033 0.823
O -1.406 3.044 0.342
H 1.554 0.660 -0.591
H -0.376 1.156 -2.246
C -0.572 -2.302 0.040
H -1.216 0.308 0.562
H -0.871 2.700 1.060
O 1.262 -2.977 1.545
N 2.379 -2.401 2.158
C -0.759 -1.149 -0.941
Cl -1.985 -2.431 1.147
H -0.517 -3.260 -0.470
C 1.308 -0.853 0.908
F 0.914 1.448 1.128
C 2.397 -1.153 1.771
H -1.755 -1.209 -1.378
H 0.339 2.968 -0.769
H 3.180 -0.508 2.134
C -0.727 2.748 -0.864
C 0.867 0.384 0.213
C -0.942 1.312 -1.322
C -0.559 0.233 -0.310
H -0.038 -1.285 -1.754

Rotational constants (GHz): 0.888, 0.464, 0.352

OCC[C@H]1C[C@@H](Cl)c2oncc2[C@H]1F, C9H11ClFNO2:

25
OCC[C@H]1C[C@@H](Cl)c2oncc2[C@H]1F
H -0.862 1.029 0.320
C -2.035 -1.094 1.748
C -0.180 0.224 0.607
F 0.436 -1.957 -0.151
H 0.027 -1.134 2.266
C 1.394 0.866 -1.606
C -0.697 -0.404 1.899
H -2.387 -1.425 2.728
H -1.204 -1.030 -0.828
C 0.582 -0.488 -3.099
O 1.886 1.207 -2.799
C 0.554 -0.192 -1.710
H 0.065 -1.261 -3.644
Cl 3.434 2.000 -0.235
H 1.250 1.416 1.718
C -0.183 -0.764 -0.556
H 1.930 -0.022 0.965
C 1.691 1.629 -0.370
O -2.946 -0.161 1.175
H 1.189 2.595 -0.399
C 1.225 0.798 0.821
N 1.365 0.326 -3.756
H -0.784 0.382 2.652
H -3.815 -0.564 1.142
H -1.936 -1.976 1.111

Rotational constants (GHz): 0.908, 0.425, 0.331

[SiH3]C#CCBr, C3H5BrSi:

10
[SiH3]C#CCBr
H 1.007 1.951 -2.109
Br -1.835 -2.741 -0.716
Si 1.158 1.860 -0.648
C 0.254 0.397 -0.050
H 2.582 1.729 -0.301
C -1.075 -1.751 0.785
H 0.603 3.067 -0.014
H -1.913 -1.482 1.419
H -0.426 -2.447 1.305
C -0.354 -0.584 0.328

Rotational constants (GHz): 10.593, 0.671, 0.638

O=C(/C=C(/O)CO)CCl, C5H7ClO3:

16
O=C(/C=C(/O)CO)CCl
H 0.935 -1.891 0.247
H -3.221 0.368 0.604
H 3.356 -1.097 -0.654
C 0.947 0.231 0.527
O 2.857 -1.159 0.159
H 2.677 0.390 1.171
C -0.319 0.692 0.439
H 1.279 -0.987 -1.209
O 1.849 0.892 1.253
C -2.734 0.575 -0.347
O -1.138 -1.050 -0.936
C 1.468 -1.025 -0.139
Cl -2.767 2.341 -0.579
H -3.289 0.116 -1.156
C -1.327 -0.002 -0.333
H -0.574 1.607 0.952

Rotational constants (GHz): 3.002, 0.631, 0.541